Conformers of O=CN(CO)CCCl (computed, isolated molecules, atoms numbered as in the SMILES, hydrogens last, from a machine-learned potential, ±0.4 kJ/mol)

conformer,shape,relative energy (kJ/mol)
1,O1-C2-N3-C4 -174°; C2-N3-C4-O5 77°; N3-C4-O5-H12 62°; C2-N3-C6-C7 -79°; N3-C6-C7-Cl8 -72°,0.00
2,O1-C2-N3-C4 173°; C2-N3-C4-O5 128°; N3-C4-O5-H12 -43°; C2-N3-C6-C7 -65°; N3-C6-C7-Cl8 -61°,5.19
3,O1-C2-N3-C4 175°; C2-N3-C4-O5 -105°; N3-C4-O5-H12 69°; C2-N3-C6-C7 82°; N3-C6-C7-Cl8 -179°,6.82
4,O1-C2-N3-C4 176°; C2-N3-C4-O5 -100°; N3-C4-O5-H12 -158°; C2-N3-C6-C7 -79°; N3-C6-C7-Cl8 -64°,7.78
5,O1-C2-N3-C4 179°; C2-N3-C4-O5 109°; N3-C4-O5-H12 -52°; C2-N3-C6-C7 -114°; N3-C6-C7-Cl8 56°,7.99